# Computed conformers (gas phase, atoms numbered as in the SMILES, hydrogens last, machine-learned potential, ±0.4 kJ/mol)

## N#CC[C@@H](C#N)Cc1cccs1

conformer: shape | ΔE (kJ/mol)
- 1: C2-C3-C4-C5 176°; C3-C4-C7-C8 -57°; C4-C7-C8-C9 -76° | 0.00
- 2: C2-C3-C4-C5 -70°; C3-C4-C7-C8 56°; C4-C7-C8-C9 -104° | 0.15
- 3: C2-C3-C4-C5 176°; C3-C4-C7-C8 175°; C4-C7-C8-C9 87° | 3.81
- 4: C2-C3-C4-C5 -67°; C3-C4-C7-C8 61°; C4-C7-C8-C9 75° | 4.28
- 5: C2-C3-C4-C5 64°; C3-C4-C7-C8 60°; C4-C7-C8-C9 -109° | 5.87

## N#CC[C@@H](C#N)c1ccco1

- 1: C2-C3-C4-C5 65°; C3-C4-C7-C8 -117° | 0.00
- 2: C2-C3-C4-C5 175°; C3-C4-C7-C8 122° | 0.05
- 3: C2-C3-C4-C5 -64°; C3-C4-C7-C8 -115° | 0.46
- 4: C2-C3-C4-C5 174°; C3-C4-C7-C8 -99° | 2.73
- 5: C2-C3-C4-C5 64°; C3-C4-C7-C8 123° | 3.84